Calculated isomers (gas phase, 298.15 K, ±1.2 kJ/mol):

C19H34N2O2

{"isomer": "CN([C@@H]1CC[C@@H]2CNCC[C@H]2OC1)[C@H]1CCO[C@@H]2CCCC[C@@H]21", "delta_h_relative_to_the_lowest_isomer_listed_kj_per_mol": 12.2}
{"isomer": "CN([C@@H]1CC[C@@H]2CNCC[C@H]2OC1)[C@@H]1CCO[C@H]2CCCC[C@@H]21", "delta_h_relative_to_the_lowest_isomer_listed_kj_per_mol": 4.2}
{"isomer": "CN([C@@H]1CC[C@@H]2CNCC[C@H]2OC1)[C@@H]1CCO[C@H]2CCCC[C@H]21", "delta_h_relative_to_the_lowest_isomer_listed_kj_per_mol": 1.6}
{"isomer": "CN([C@@H]1CC[C@@H]2CNCC[C@@H]2OC1)[C@@H]1CCO[C@@H]2CCCC[C@@H]12", "delta_h_relative_to_the_lowest_isomer_listed_kj_per_mol": 0.0}

C13H13NO4

{"isomer": "C=CO[C@@H](/C=C\\c1ccc([N+](=O)[O-])cc1)C(C)=O", "delta_h_relative_to_the_lowest_isomer_listed_kj_per_mol": 6.2}
{"isomer": "C=CO[C@@H](/C=C/c1ccc([N+](=O)[O-])cc1)C(C)=O", "delta_h_relative_to_the_lowest_isomer_listed_kj_per_mol": 0.0}

C13H20N2O3S

{"isomer": "CC(=O)[C@@H]1SCC[C@@H](O)[C@@H]1C#CN1CCC[C@H]1NO", "delta_h_relative_to_the_lowest_isomer_listed_kj_per_mol": 8.0}
{"isomer": "CC(=O)[C@@H]1SCC[C@@H](O)[C@H]1C#CN1CCC[C@@H]1NO", "delta_h_relative_to_the_lowest_isomer_listed_kj_per_mol": 3.7}
{"isomer": "CC(=O)[C@@H]1SCC[C@@H](O)[C@@H]1C#CN1CCC[C@@H]1NO", "delta_h_relative_to_the_lowest_isomer_listed_kj_per_mol": 1.0}
{"isomer": "CC(=O)[C@@H]1SCC[C@@H](O)[C@H]1C#CN1CCC[C@H]1NO", "delta_h_relative_to_the_lowest_isomer_listed_kj_per_mol": 0.0}